**Conformers of CC(C)(C)c1cccc(C(=O)CS(C)(=O)=O)c1 (computed, isolated molecules, atoms numbered as in the SMILES, hydrogens last, ±0.1 kcal/mol)**

conformer: shape | ΔE (kcal/mol)
1: C1-C2-C5-C6 -117°; C8-C9-C10-O11 16°; C9-C10-C12-S13 -95°; C10-C12-S13-C14 -59° | 0.00
2: C1-C2-C5-C6 -178°; C8-C9-C10-O11 -165°; C9-C10-C12-S13 -97°; C10-C12-S13-C14 -63° | 0.47
3: C1-C2-C5-C6 0°; C8-C9-C10-O11 166°; C9-C10-C12-S13 96°; C10-C12-S13-C14 63° | 0.55